Computed bond strengths (gas phase, 298.15 K, ±0.5 kcal/mol)

OC(O)C(O)C[SiH3]

bond,radicals formed,bond dissociation enthalpy (kcal/mol)
C-O,[OH] + O[CH]C(O)C[SiH3],101.5
C-C,O[CH]O + O[CH]C[SiH3],89.9
C-O,OC(O)[CH]C[SiH3] + [OH],97.2
C-C,O[CH]C(O)O + [CH2][SiH3],85.4
C-Si,[CH2]C(O)C(O)O + [SiH3],87.4
O-H,[O]C(O)C(O)C[SiH3] + [H],105.8
C-H,O[C](O)C(O)C[SiH3] + [H],97.8
C-H,O[C](C[SiH3])C(O)O + [H],94.2
O-H,[O]C(C[SiH3])C(O)O + [H],108.8
C-H,OC(O)C(O)[CH][SiH3] + [H],98.3
Si-H,OC(O)C(O)C[SiH2] + [H],92.8

CN(C)CC(=O)CC=O

bond,radicals formed,bond dissociation enthalpy (kcal/mol)
C-N,[CH3] + C[N]CC(=O)CC=O,78.7
C-N,C[N]C + [CH2]C(=O)CC=O,74.4
C-C,[CH2]N(C)C + O=[C]CC=O,77.1
C-C,CN(C)C[C]=O + [CH2]C=O,75.4
C-C,[CH2]C(=O)CN(C)C + [CH]=O,77.1
C-H,[CH2]N(C)CC(=O)CC=O + [H],95.0
C-H,CN(C)[CH]C(=O)CC=O + [H],77.5
C-H,CN(C)CC(=O)[CH]C=O + [H],90.6
C-H,CN(C)CC(=O)C[C]=O + [H],89.6

NNc1nncnc1S

bond,radicals formed,bond dissociation enthalpy (kcal/mol)
N-N,[NH2] + [NH]c1nncnc1S,57.6
C-N,[NH]N + Sc1[c]nncn1,87.0
C-S,NNc1[c]ncnn1 + [SH],82.5
N-H,[NH]Nc1nncnc1S + [H],83.1
N-H,N[N]c1nncnc1S + [H],73.3
C-H,NNc1nn[c]nc1S + [H],111.5
S-H,NNc1nncnc1[S] + [H],83.8

O=Cc1ccc[nH]1

bond,radicals formed,bond dissociation enthalpy (kcal/mol)
C-C,[CH]=O + [c]1ccc[nH]1,110.9
C-H,O=[C]c1ccc[nH]1 + [H],92.2
C-H,O=Cc1[c]cc[nH]1 + [H],119.7
C-H,O=Cc1c[c]c[nH]1 + [H],119.7
C-H,O=Cc1cc[c][nH]1 + [H],119.6
N-H,O=CC1=CC=C[N]1 + [H],99.1

C=CC1CN1C(C)=O

bond,radicals formed,bond dissociation enthalpy (kcal/mol)
C-C,[CH]=C + CC(=O)N1[CH]C1,108.2
C-N,C=CC1C[N]1 + C[C]=O,84.6
C-C,C=CC1CN1[C]=O + [CH3],89.7
C-H,[CH]=CC1CN1C(C)=O + [H],111.6
C-H,C=[C]C1CN1C(C)=O + [H],109.6
C-H,C=C[C]1CN1C(C)=O + [H],94.8
C-H,C=CC1[CH]N1C(C)=O + [H],105.0
C-H,[CH2]C(=O)N1CC1C=C + [H],97.7

CC(=O)C1CCC1

bond,radicals formed,bond dissociation enthalpy (kcal/mol)
C-C,[CH3] + O=[C]C1CCC1,84.3
C-C,C[C]=O + [CH]1CCC1,84.4
C-H,[CH2]C(=O)C1CCC1 + [H],96.3
C-H,CC(=O)[C]1CCC1 + [H],90.6
C-H,CC(=O)C1[CH]CC1 + [H],99.9
C-H,CC(=O)C1C[CH]C1 + [H],100.1

C=CC(O)C1CCC1

bond,radicals formed,bond dissociation enthalpy (kcal/mol)
C-C,[CH]=C + O[CH]C1CCC1,96.5
C-O,C=C[CH]C1CCC1 + [OH],81.4
C-C,C=C[CH]O + [CH]1CCC1,72.4
C-H,[CH]=CC(O)C1CCC1 + [H],111.5
C-H,C=[C]C(O)C1CCC1 + [H],109.2
C-H,C=C[C](O)C1CCC1 + [H],79.1
O-H,C=CC([O])C1CCC1 + [H],105.9
C-H,C=CC(O)[C]1CCC1 + [H],99.8
C-H,C=CC(O)C1[CH]CC1 + [H],100.4
C-H,C=CC(O)C1C[CH]C1 + [H],99.8

Nc1csc(C(=O)O)n1

bond,radicals formed,bond dissociation enthalpy (kcal/mol)
C-N,[NH2] + O=C(O)c1n[c]cs1,108.3
C-C,Nc1cs[c]n1 + O=[C]O,105.0
C-O,Nc1csc([C]=O)n1 + [OH],110.0
N-H,[NH]c1csc(C(=O)O)n1 + [H],91.0
C-H,Nc1[c]sc(C(=O)O)n1 + [H],119.5
O-H,Nc1csc(C([O])=O)n1 + [H],112.1